## Geometry and vibrations (computed, gas phase, Å, at the energy minimum)

### CNc1nn[nH]c1CC[C@H](C(=O)OC)c1onc([P@@](C)CF)c1C, C14H21FN5O3P

45
C14H21FN5O3P
C -1.1349 -0.3072 -2.8820
H -2.5271 -1.0607 4.9443
O -1.8819 -1.3796 -2.5918
H 1.1190 1.2541 -2.7415
H 3.9864 -2.1317 -1.1955
C -2.6358 -1.8932 -3.6973
H 0.2785 2.4641 -0.0611
F -0.2508 1.3178 3.4986
C -2.2586 0.4733 1.4580
H -3.1816 -2.7434 -3.3062
N 1.8702 0.9861 1.3872
C 4.2763 -1.2105 -1.6924
C 2.7964 0.1312 -0.3368
C -2.2218 -1.0356 3.8988
C -1.2444 0.3137 -0.4687
N -2.8182 1.3777 0.6846
P -2.8486 0.5315 3.1830
H -1.7383 2.6768 3.3662
H -1.1433 -1.1437 3.8386
H -1.6343 1.7683 4.8947
C -1.5675 1.6970 3.8092
C -0.3649 0.1670 -1.6617
H 1.2719 1.4598 2.0471
O -2.1718 1.2896 -0.5406
H -0.9616 -2.2577 1.4863
N 3.1721 -0.2601 -1.6219
C -0.3708 -1.3792 1.2306
C 0.3838 1.4664 -1.9673
H 3.3255 0.5354 -2.2218
H 0.3299 -1.6664 0.4487
C 1.0492 2.0717 -0.7281
H -0.3115 2.1926 -2.3856
H 0.2179 -1.0965 2.1004
C -1.2406 -0.2606 0.7621
H -3.3187 -1.1339 -4.0686
O -1.0692 0.1921 -3.9741
H 0.3606 -0.6176 -1.4338
N 2.6744 0.0209 1.8266
N 3.2543 -0.5020 0.7720
C 1.8864 1.1018 0.0363
H 1.6496 2.9292 -1.0405
H -1.9684 -2.1974 -4.4990
H 5.1865 -0.8450 -1.2120
H -2.7002 -1.8738 3.3946
H 4.4757 -1.4226 -2.7395

Harmonic vibrations (cm^-1): 18, 26, 29, 39, 45, 55, 82, 88, 90, 96, 117, 124, 148, 164, 166, 180, 187, 190, 200, 220, 233, 236, 242, 255, 288, 296, 315, 338, 340, 362, 389, 438, 451, 491, 494, 535, 591, 622, 631, 660, 666, 678, 691, 707, 716, 731, 738, 768, 786, 798, 827, 868, 912, 929, 933, 945, 964, 989, 996, 1011, 1033, 1045, 1067, 1080, 1086, 1119, 1133, 1140, 1148, 1163, 1186, 1189, 1213, 1218, 1232, 1262, 1264, 1273, 1282, 1324, 1326, 1335, 1342, 1346, 1371, 1390, 1406, 1417, 1437, 1449, 1459, 1466, 1473, 1475, 1478, 1479, 1488, 1493, 1494, 1497, 1499, 1508, 1511, 1524, 1558, 1648, 1668, 1798, 3027, 3032, 3049, 3052, 3062, 3065, 3067, 3068, 3080, 3111, 3122, 3125, 3129, 3130, 3135, 3150, 3151, 3161, 3183, 3572, 3606
Zero-point energy: 225.9 kcal/mol
Entropy at 298.15 K (vibrations below 60 cm^-1 counted as 60): 717.4 J/(mol K)
Rotational constants (GHz): 0.263, 0.195, 0.134

### C#C[C@H]1CC[C@@H](SC)C1, C8H12S

21
C8H12S
H 1.8204 3.4481 -2.9307
C 0.7949 -1.3136 2.9623
H 1.1695 -2.0957 3.6182
H -0.2174 -0.3069 -2.4920
H -1.8277 0.3331 -2.2102
H -1.2380 -0.2392 1.2571
H 1.3881 -0.1034 -0.2757
C 0.5367 2.0538 -1.6863
H 1.6038 -0.6211 2.7414
H -0.6913 -2.0650 -1.0676
C -0.4899 -0.6962 0.6043
H -0.0153 -0.7900 3.4667
H 0.8483 1.0094 0.9925
H -1.0581 1.7067 -0.3962
C 1.2208 2.7936 -2.3488
C -0.9165 0.0027 -1.7166
C 0.5147 0.3697 0.1775
C -0.2706 1.1345 -0.8942
H -2.2119 -1.3554 -0.5587
C -1.1556 -1.1451 -0.7117
S 0.1953 -2.1201 1.4686

Harmonic vibrations (cm^-1): 33, 74, 91, 128, 172, 186, 255, 313, 344, 465, 503, 515, 558, 646, 648, 740, 775, 821, 878, 935, 957, 973, 982, 992, 1004, 1057, 1088, 1107, 1178, 1209, 1244, 1277, 1290, 1298, 1328, 1342, 1344, 1359, 1382, 1477, 1492, 1494, 1495, 1518, 2173, 3029, 3032, 3042, 3053, 3058, 3072, 3107, 3117, 3128, 3129, 3144, 3464
Zero-point energy: 112.2 kcal/mol
Entropy at 298.15 K (vibrations below 60 cm^-1 counted as 60): 418.4 J/(mol K)
Rotational constants (GHz): 2.971, 0.728, 0.620